# Bonds broken and formed (computed, gas phase, 298.15 K, bond dissociation enthalpies in kJ/mol, from a machine-learned potential, ±2 kJ/mol)

NC1CCCC(Cl)N1 + OO → NO + OC1CCCC(Cl)N1; broken N-C in NC1CCCC(Cl)N1 354, O-O in OO 210; formed N-O in NO 266, C-O in OC1CCCC(Cl)N1 397; ΔH 564 - 663 = -99 kJ/mol